Letter cut from silver chloride, Ag18Cl18, heated, 1.5 ps at each temperature, calculated

| temperature (K) | bonds left from before heating | pieces | outcome |
| --- | --- | --- | --- |
| 300 | 95% | 1 | bends but holds |
| 700 | 88% | 1 | bends but holds |
| 1100 | 70% | 1 | loses its order |
| 1600 | 50% | 1 | loses its order and draws into a ball |
| 2200 | 41% | 1 | loses its order |

Relaxed (Å):
Cl -4.22 -1.48 3.88
Ag -4.74 -0.07 5.75
Cl -5.43 1.29 7.61
Ag -5.17 -0.14 9.51
Cl -4.98 -1.37 11.52
Cl -0.30 -2.78 4.45
Ag -2.06 -1.62 5.72
Cl -3.01 -1.74 8.01
Ag -0.74 -1.75 9.00
Cl -0.20 -1.65 11.53
Cl -0.20 0.43 2.14
Ag -2.24 -0.48 2.99
Cl -2.10 1.27 5.58
Ag -2.65 1.14 8.04
Cl -2.17 1.63 10.43
Ag -2.62 -0.92 11.27
Ag 1.20 -1.88 6.22
Ag 0.17 0.56 4.84
Cl 0.54 0.47 7.84
Ag 0.19 0.95 10.54
Cl 1.45 -3.11 8.40
Ag 2.28 -2.01 10.82
Ag 2.81 -0.16 8.32
Cl 2.66 0.62 11.10
Cl 2.66 -3.43 1.98
Ag 3.55 -3.68 4.12
Cl 4.88 -3.98 6.09
Ag 4.08 -3.59 8.43
Cl 4.06 -3.85 10.95
Ag 5.83 -2.30 11.28
Ag 1.18 -1.58 2.37
Cl 2.62 -0.17 4.71
Ag 4.16 -1.52 6.07
Cl 5.11 -0.89 8.39
Ag 5.05 0.44 11.23
Cl 7.22 -0.43 11.70

* * *

Octopus cut from zinc oxide, Zn18O18, heated, 1.5 ps at each temperature

| temperature (K) | bonds left from before heating | pieces | outcome |
| --- | --- | --- | --- |
| 300 | 100% | 1 | bends but holds |
| 700 | 92% | 1 | bends but holds |
| 1100 | 85% | 1 | rearranges |
| 1600 | 73% | 1 | rearranges |
| 2200 | 60% | 1 | loses its order and draws into a ball |

* * *

Pretzel cut from diamond, C77H124, heated, 1.5 ps at each temperature

temperature (K),bonds left from before heating,pieces,outcome
300,100%,1,holds its shape
700,100%,1,holds its shape
1100,100%,1,bends but holds
1600,100%,1,holds its shape
2200,100%,1,bends but holds